## Conformers (computed, gas phase, atoms numbered as in the SMILES, hydrogens last, ±0.004 eV)

### CC(=O)c1c[nH]c2cc(-c3ccccc3)ccc12

| conformer | shape | ΔE (eV) |
| --- | --- | --- |
| 1 | C1-C2-C4-C5 -2°; C8-C9-C10-C11 140° | 0.000 |
| 2 | C1-C2-C4-C5 -180°; C8-C9-C10-C11 -141° | 0.035 |

### C[C@H]1CCC[C@H](Cl)N[C@]1(C(F)F)[C@@H](O)[C@H]1CC[C@H]2CCCC[C@H]21

| conformer | shape | ΔE (eV) |
| --- | --- | --- |
| 1 | N8-C9-C10-F11 -59°; N8-C9-C13-O14 169°; C9-C13-O14-H38 -178°; C9-C13-C15-C16 69°; C17 on C18 axial; C15 on C23 equatorial | 0.000 |
| 2 | N8-C9-C10-F11 -164°; N8-C9-C13-O14 -57°; C9-C13-O14-H38 47°; C9-C13-C15-C16 84°; C17 on C18 axial; C15 on C23 equatorial; hydrogen bond O14-H···N8 2.12 Å | 0.105 |
| 3 | N8-C9-C10-F11 -155°; N8-C9-C13-O14 -62°; C9-C13-O14-H38 -84°; C9-C13-C15-C16 66° | 0.263 |
| 4 | N8-C9-C10-F11 84°; N8-C9-C13-O14 -59°; C9-C13-O14-H38 153°; C9-C13-C15-C16 174° | 0.264 |
| 5 | N8-C9-C10-F11 -49°; N8-C9-C13-O14 -65°; C9-C13-O14-H38 -69°; C9-C13-C15-C16 174°; C17 on C18 axial; C15 on C23 equatorial | 0.361 |

### CC(=O)CC(=N)c1ccc([N+](=O)[O-])cc1

| conformer | shape | ΔE (eV) |
| --- | --- | --- |
| 1 | C1-C2-C4-C5 84°; C2-C4-C5-N6 -83°; C4-C5-C7-C8 -31°; C9-C10-N11-O12 179° | 0.000 |
| 2 | C1-C2-C4-C5 58°; C2-C4-C5-N6 -107°; C4-C5-C7-C8 178°; C9-C10-N11-O12 1° | 0.006 |
| 3 | C1-C2-C4-C5 -47°; C2-C4-C5-N6 111°; C4-C5-C7-C8 178°; C9-C10-N11-O12 1° | 0.007 |
| 4 | C1-C2-C4-C5 69°; C2-C4-C5-N6 -103°; C4-C5-C7-C8 -5°; C9-C10-N11-O12 -2° | 0.009 |
| 5 | C1-C2-C4-C5 67°; C2-C4-C5-N6 -106°; C4-C5-C7-C8 179°; C9-C10-N11-O12 178° | 0.009 |

### CSCC[C@H](O)Br

| conformer | shape | ΔE (eV) |
| --- | --- | --- |
| 1 | C1-S2-C3-C4 -65°; S2-C3-C4-C5 -59°; C3-C4-C5-O6 68°; C4-C5-O6-H16 -48° | 0.000 |
| 2 | C1-S2-C3-C4 162°; S2-C3-C4-C5 -69°; C3-C4-C5-O6 66°; C4-C5-O6-H16 -44° | 0.039 |
| 3 | C1-S2-C3-C4 69°; S2-C3-C4-C5 61°; C3-C4-C5-O6 -174°; C4-C5-O6-H16 177° | 0.071 |
| 4 | C1-S2-C3-C4 -178°; S2-C3-C4-C5 62°; C3-C4-C5-O6 -177°; C4-C5-O6-H16 176° | 0.092 |
| 5 | C1-S2-C3-C4 177°; S2-C3-C4-C5 -66°; C3-C4-C5-O6 -62°; C4-C5-O6-H16 174° | 0.095 |

### O=C(CF)C[C@H](O)S

| conformer | shape | ΔE (eV) |
| --- | --- | --- |
| 1 | O1-C2-C3-F4 -178°; O1-C2-C5-C6 -6°; C2-C5-C6-O7 59°; C5-C6-O7-H14 -64°; C5-C6-S8-H15 59°; hydrogen bond O7-H···O1 2.13 Å | 0.000 |
| 2 | O1-C2-C3-F4 -177°; O1-C2-C5-C6 -14°; C2-C5-C6-O7 55°; C5-C6-O7-H14 -58°; C5-C6-S8-H15 -175°; hydrogen bond O7-H···O1 2.02 Å | 0.010 |
| 3 | O1-C2-C3-F4 173°; O1-C2-C5-C6 15°; C2-C5-C6-O7 -165°; C5-C6-O7-H14 -173°; C5-C6-S8-H15 63° | 0.041 |
| 4 | O1-C2-C3-F4 157°; O1-C2-C5-C6 126°; C2-C5-C6-O7 -49°; C5-C6-O7-H14 -172°; C5-C6-S8-H15 56° | 0.052 |
| 5 | O1-C2-C3-F4 -3°; O1-C2-C5-C6 -47°; C2-C5-C6-O7 61°; C5-C6-O7-H14 -47°; C5-C6-S8-H15 177°; hydrogen bond O7-H···O1 2.00 Å | 0.068 |

### FC(F)(F)COCOCc1ccccc1

| conformer | shape | ΔE (eV) |
| --- | --- | --- |
| 1 | F1-C2-C5-O6 -61°; C2-C5-O6-C7 169°; C5-O6-C7-O8 -64°; O6-C7-O8-C9 -64°; C7-O8-C9-C10 -63° | 0.000 |
| 2 | F1-C2-C5-O6 62°; C2-C5-O6-C7 -175°; C5-O6-C7-O8 64°; O6-C7-O8-C9 65°; C7-O8-C9-C10 64° | 0.001 |
| 3 | F1-C2-C5-O6 63°; C2-C5-O6-C7 -163°; C5-O6-C7-O8 -62°; O6-C7-O8-C9 -65°; C7-O8-C9-C10 94° | 0.005 |
| 4 | F1-C2-C5-O6 59°; C2-C5-O6-C7 176°; C5-O6-C7-O8 -63°; O6-C7-O8-C9 -67°; C7-O8-C9-C10 179° | 0.037 |
| 5 | F1-C2-C5-O6 -60°; C2-C5-O6-C7 -96°; C5-O6-C7-O8 -67°; O6-C7-O8-C9 -67°; C7-O8-C9-C10 -173° | 0.038 |